Calculated tautomers (gas phase, 298.15 K, ±1 kcal/mol):

tautomer A,tautomer B,ΔH (A to B) (kcal/mol),ΔG (A to B) (kcal/mol)
CN(C)C1=NC(C(=O)N=C2C=CC(=O)c3scnc32)=NNC1C=O,CN(C)c1nc(C(=O)Nc2ccc(O)c3scnc23)nnc1C=O,-38.4,-38.2
CN(C)C1=C(C=O)N=NC(=C(O)N=C2C=CC(=O)c3scnc32)N1,CN(C)c1nc(C(=O)Nc2ccc(O)c3scnc23)nnc1C=O,-38.4,-39.0
CN(C)C1=NC(C(=O)N=C2C=CC(=O)c3scnc32)NN=C1C=O,CN(C)c1nc(C(=O)Nc2ccc(O)c3scnc23)nnc1C=O,-37.0,-37.4
CN(C)C1=NC(C(=O)N=C2C=CC(=O)c3scnc32)N=NC1=CO,CN(C)c1nc(C(=O)Nc2ccc(O)c3scnc23)nnc1C=O,-46.7,-47.6